Computed enthalpies of isomers of C12H22N5O3P (gas phase, 298.15 K, ±4 kJ/mol)

| isomer | relative enthalpy (kJ/mol) |
| --- | --- |
| Cc1nnoc1[C@@H](N/C=N\OP(C)C)NC(=O)CC(C)C | 0.0 |
| CC(=O)N[C@@H]1NC[C@H](OCP(C)C)C[C@H]1Cc1nnon1 | 14.2 |